Conformers of CS(=O)(=O)C(O)(O)Cc1ccc(Cl)cc1, computed (isolated molecules, atoms numbered as in the SMILES, hydrogens last, ±0.1 kcal/mol):

{"conformer": "1", "shape": "C1-S2-C5-O6 -37°; S2-C5-O6-H19 -76°; S2-C5-O7-H20 33°; S2-C5-C8-C9 -62°; C5-C8-C9-C10 105°; hydrogen bond O7-H···O3 2.07 Å", "delta_e_kcal_per_mol": 0.00}
{"conformer": "2", "shape": "C1-S2-C5-O6 155°; S2-C5-O6-H19 -46°; S2-C5-O7-H20 180°; S2-C5-C8-C9 174°; C5-C8-C9-C10 82°; hydrogen bond O6-H···O4 2.18 Å", "delta_e_kcal_per_mol": 1.10}